# Enthalpies of homolysis (computed, isolated molecules, 298.15 K, ±2 kJ/mol)

## C#CCC(=O)OCS

bond: radicals formed, enthalpy of homolysis (kJ/mol)
- C-H: [C]#CCC(=O)OCS + [H], 559.9
- C-C: [C]#C + [CH2]C(=O)OCS, 495.7
- C-O: C#CC[C]=O + [O]CS, 415.0
- C-H: C#CCC(=O)O[CH]S + [H], 407.1
- S-H: C#CCC(=O)OC[S] + [H], 367.9
- C-H: C#C[CH]C(=O)OCS + [H], 358.1
- C-O: C#CCC([O])=O + [CH2]S, 349.1
- C-C: C#C[CH2] + O=[C]OCS, 336.9
- C-S: C#CCC(=O)O[CH2] + [SH], 312.7

## CC(=O)C=C=CCCC(=O)O

- C-O: CC(=O)C=C=CCC[C]=O + [OH], 462.3
- O-H: CC(=O)C=C=CCCC([O])=O + [H], 461.7
- C-H: [CH2]C(=O)C=C=CCCC(=O)O + [H], 403.3
- C-H: CC(=O)C=C=CC[CH]C(=O)O + [H], 399.5
- C-C: [CH2]CC=C=CC(C)=O + O=[C]O, 395.7
- C-H: CC(=O)[C]=C=CCCC(=O)O + [H], 392.3
- C-H: CC(=O)C=C=C[CH]CC(=O)O + [H], 368.8
- C-C: [CH3] + O=[C]C=C=CCCC(=O)O, 364.8
- C-H: CC(=O)C=C=[C]CCC(=O)O + [H], 364.4
- C-C: [CH]=C=CC(C)=O + [CH2]CC(=O)O, 332.3
- C-C: C[C]=O + [CH]=C=CCCC(=O)O, 322.9
- C-C: [CH2]C=C=CC(C)=O + [CH2]C(=O)O, 314.2